Computed bonds broken and formed (isolated molecules, 298.15 K, bond dissociation enthalpies in kcal/mol, ±0.6 kcal/mol)

COc1ccc(COB(O)O)cc1 + hydrogen bromide (Br) -> OB(O)OCBr + anisole (COc1ccccc1)
Broken: C-C in COc1ccc(COB(O)O)cc1 101.5, Br-H in hydrogen bromide (Br) 87.2
Formed: C-Br in OB(O)OCBr 68.4, C-H in anisole (COc1ccccc1) 113.7
ΔH = 188.7 - 182.1 = 6.6 kcal/mol